Enthalpies of isomers, calculated (gas phase, 298.15 K)

**C10H19N3O3 (±3 kJ/mol)**

isomer	ΔH relative to the lowest isomer listed (kJ/mol)
N[C@@]1(CO[C@H]2CCCN2)CCN[C@H]1C(=O)O	0.0
CCO[C@@H]1N[C@@]2(C=O)N[C@H](C)CC[C@@]2(N)O1	27.9
C[C@@H]1C[C@H](CN)N1[C@@H](N)CC(=O)CC(=O)O	35.4

**C15H23NO3 (±1.2 kJ/mol)**

isomer	ΔH relative to the lowest isomer listed (kJ/mol)
CC[C@@H](O[C@@H]1CC[C@@H](C(=O)OC)C1)c1ccn(C)c1	0.0
CC[C@@H](O[C@H]1CC[C@@H](C(=O)OC)C1)c1ccn(C)c1	5.6
CC[C@@H](O[C@H]1CC[C@H](C(=O)OC)C1)c1ccn(C)c1	0.5
CC[C@@H](O[C@@H]1CC[C@H](C(=O)OC)C1)c1ccn(C)c1	6.2